Computed positions (nm) and forces (kJ/mol/nm, ±9), distorted molecules. Atoms in the order of the SMILES, hydrogens last

C=CC[C@H]1C(=O)NC(=O)[C@@H]1Cc1ccccc1

Energy above the relaxed shape: 145.9 kJ/mol

atom x y z Fx Fy Fz
C1 -0.1625 0.2035 0.1514 -10 3 -1
C2 -0.0463 0.1587 0.1989 -9 -2 -18
C3 0.0704 0.1222 0.1127 -8 -10 -115
C4 0.1044 -0.0271 0.1192 248 891 -590
C5 0.1441 -0.0704 0.2595 919 3878 -2760
O6 0.2171 -0.0128 0.3362 -57 -530 497
N7 0.0788 -0.1808 0.2678 1984 -7034 11225
C8 -0.0028 -0.2341 0.1837 -2115 598 -4246
O9 -0.0620 -0.3390 0.1828 234 -241 648
C10 -0.0073 -0.1241 0.0791 -532 87 -1000
C11 0.0016 -0.1795 -0.0630 -24 101 -23
C12 -0.0121 -0.0691 -0.1643 -13 -29 -18
C13 -0.1363 -0.0090 -0.1857 8 -10 2
C14 -0.1490 0.0986 -0.2727 -2 -5 3
C15 -0.0373 0.1477 -0.3396 14 40 -32
C16 0.0865 0.0880 -0.3198 -8 5 -12
C17 0.0987 -0.0199 -0.2327 -4 -5 2
H18 -0.1778 0.2169 0.0450 5 0 14
H19 -0.2444 0.2288 0.2173 2 -3 -2
H20 -0.0336 0.1464 0.3059 3 8 14
H21 0.1588 0.1774 0.1453 -2 -9 -2
H22 0.0500 0.1491 0.0090 -6 39 8
H23 0.1924 -0.0450 0.0567 -5 16 -57
H24 0.0970 -0.2440 0.3693 -634 2188 -3512
H25 -0.1041 -0.0746 0.0920 -1 31 -41
H26 0.0973 -0.2305 -0.0759 12 -4 -9
H27 -0.0768 -0.2542 -0.0759 -5 9 5
H28 -0.2235 -0.0467 -0.1337 3 4 0
H29 -0.2459 0.1439 -0.2884 -8 4 -3
H30 -0.0471 0.2316 -0.4073 3 -23 19
H31 0.1735 0.1249 -0.3722 3 5 -1
H32 0.1954 -0.0664 -0.2179 5 0 4

Bond to hydrogen, length, relaxed length, force on H away from its neighbour:
C1–H18 0.1083 0.1083 -14
C1–H19 0.1081 0.1081 -3
C2–H20 0.1085 0.1085 13
C3–H21 0.1092 0.1092 -7
C3–H22 0.1091 0.1091 3
C4–H23 0.1094 0.1094 26
N7–H24 0.1209 0.1007 -4186
C10–H25 0.1095 0.1095 10
C11–H26 0.1092 0.1092 13
C11–H27 0.1091 0.1091 -3
C13–H28 0.1083 0.1083 -4
C14–H29 0.1081 0.1081 9
C15–H30 0.1083 0.1083 -30
C16–H31 0.1081 0.1081 5
C17–H32 0.1083 0.1083 5

O=C(O)C[C@H](O)C(=O)Cc1ccccc1

Energy above the relaxed shape: 42.5 kJ/mol

atom x y z Fx Fy Fz
O1 -0.2160 0.2385 -0.2110 69 50 -82
C2 -0.1137 0.2210 -0.2734 97 -226 98
O3 -0.0704 0.3072 -0.3660 5363 -6185 381
C4 -0.0247 0.1009 -0.2595 -19 -4 20
C5 -0.0465 0.0311 -0.1264 -19 -15 -10
O6 -0.1778 -0.0192 -0.1119 16 -4 -1
C7 -0.0081 0.1231 -0.0099 29 31 -6
O8 0.0555 0.2243 -0.0292 -19 -25 4
C9 -0.0481 0.0776 0.1289 6 -6 11
C10 0.0235 -0.0507 0.1636 22 18 7
C11 -0.0378 -0.1747 0.1462 1 -5 0
C12 0.0313 -0.2920 0.1745 2 10 -7
C13 0.1625 -0.2867 0.2202 -6 -13 4
C14 0.2244 -0.1634 0.2376 -5 26 0
C15 0.1553 -0.0461 0.2093 14 -8 2
H16 -0.1270 0.3706 -0.3687 -5504 6366 -412
H17 -0.0491 0.0320 -0.3405 -1 2 -4
H18 0.0787 0.1320 -0.2714 2 9 -2
H19 0.0197 -0.0556 -0.1205 -2 4 1
H20 -0.2363 0.0557 -0.1287 -12 1 5
H21 -0.0214 0.1573 0.1980 -9 -8 -7
H22 -0.1558 0.0616 0.1313 -6 4 -1
H23 -0.1393 -0.1787 0.1090 -11 -4 -3
H24 -0.0175 -0.3875 0.1608 -2 -7 1
H25 0.2160 -0.3779 0.2423 0 1 2
H26 0.3263 -0.1584 0.2733 0 -4 0
H27 0.2037 0.0498 0.2227 -7 -7 -2

Bond to hydrogen, length, relaxed length, force on H away from its neighbour:
O3–H16 0.0850 0.0966 8423
C4–H17 0.1091 0.1091 2
C4–H18 0.1086 0.1086 5
C5–H19 0.1092 0.1092 -4
O6–H20 0.0965 0.0965 7
C9–H21 0.1088 0.1088 -13
C9–H22 0.1089 0.1089 5
C11–H23 0.1082 0.1082 12
C12–H24 0.1081 0.1081 7
C13–H25 0.1080 0.1080 0
C14–H26 0.1081 0.1081 0
C15–H27 0.1083 0.1083 -10